**Reaction enthalpies from bond strengths, computed (gas phase, 298.15 K, bond dissociation enthalpies in kJ/mol, machine-learned potential, ±2 kJ/mol)**

O=C(O)CC(=O)CC(O)Cc1ccccc1 + CCl -> CC(=O)CC(O)Cc1ccccc1 + O=C(O)CCl
Broken: C-C in O=C(O)CC(=O)CC(O)Cc1ccccc1 330, C-Cl in CCl 350
Formed: C-C in CC(=O)CC(O)Cc1ccccc1 360, C-Cl in O=C(O)CCl 317
ΔH = 680 - 677 = 3 kJ/mol

CC(C)(C)C(O)CC=O + F -> O=CCF + CC(C)(C)CO
Broken: C-C in CC(C)(C)C(O)CC=O 340, F-H in F 570
Formed: C-F in O=CCF 428, C-H in CC(C)(C)CO 401
ΔH = 910 - 829 = 81 kJ/mol

COC(O)CC=O + ClCl -> O=CCCl + COC(O)Cl
Broken: C-C in COC(O)CC=O 347, Cl-Cl in ClCl 242
Formed: C-Cl in O=CCCl 312, C-Cl in COC(O)Cl 357
ΔH = 589 - 669 = -80 kJ/mol

N#CCC(O)CC=O + OO -> N#CCC(O)C(O)C=O + O
Broken: C-H in N#CCC(O)CC=O 394, O-O in OO 210
Formed: C-O in N#CCC(O)C(O)C=O 376, H-O in O 496
ΔH = 604 - 872 = -268 kJ/mol

NC(=O)C(O)CC=O + OO -> NC(=O)C(O)O + O=CCO
Broken: C-C in NC(=O)C(O)CC=O 301, O-O in OO 210
Formed: C-O in NC(=O)C(O)O 366, C-O in O=CCO 369
ΔH = 511 - 735 = -224 kJ/mol